Bond lengths and angles, calculated (gas phase, atoms numbered as in the SMILES, hydrogens last):

**CC(C)OB(O)[C@H](S)O[C@]1([N+](=O)[O-])NS[C@H](SC=O)[C@H]1C#N**

bond: length (Å)
C1-C2: 1.514
C2-C3: 1.511
C2-O4: 1.443
O4-B5: 1.345
B5-O6: 1.354
B5-C7: 1.604
C7-S8: 1.797
C7-O9: 1.464
O9-C10: 1.354
C10-N11: 1.564
N11=O12: 1.219
N11-O13: 1.215
C10-N14: 1.440
N14-S15: 1.724
S15-C16: 1.829
C16-S17: 1.806
S17-C18: 1.782
C18=O19: 1.196
C16-C20: 1.538
C20-C21: 1.458
C21#N22: 1.156
C20-C10: 1.543

angle: value (degrees)
C1-C2-C3: 112.8
C1-C2-O4: 108.9
C3-C2-O4: 106.9
C2-O4-B5: 120.7
O4-B5-O6: 121.9
O4-B5-C7: 118.5
O6-B5-C7: 119.6
B5-C7-S8: 115.6
B5-C7-O9: 104.2
S8-C7-O9: 112.2
C7-O9-C10: 118.7
O9-C10-N11: 109.3
O9-C10-N14: 114.4
O9-C10-C20: 109.4

**CC(C)OB(O)[C@H](S)O[C@@]1([N+](=O)[O-])NS[C@H](SC=O)[C@@H]1C#N**

bond: length (Å)
C1-C2: 1.512
C2-C3: 1.514
C2-O4: 1.437
O4-B5: 1.348
B5-O6: 1.359
B5-C7: 1.598
C7-S8: 1.813
C7-O9: 1.442
O9-C10: 1.358
C10-N11: 1.552
N11=O12: 1.214
N11-O13: 1.219
C10-N14: 1.439
N14-S15: 1.710
S15-C16: 1.828
C16-S17: 1.800
S17-C18: 1.767
C18=O19: 1.203
C16-C20: 1.551
C20-C21: 1.457
C21#N22: 1.156
C20-C10: 1.561

angle: value (degrees)
C1-C2-C3: 112.1
C1-C2-O4: 106.3
C3-C2-O4: 109.8
C2-O4-B5: 128.7
O4-B5-O6: 118.7
O4-B5-C7: 128.4
O6-B5-C7: 112.9
B5-C7-S8: 111.7
B5-C7-O9: 112.1
S8-C7-O9: 111.4
C7-O9-C10: 118.0
O9-C10-N11: 109.5
O9-C10-N14: 106.4
O9-C10-C20: 116.0

**CC(C)OB(O)[C@H](S)O[C@@]1([N+](=O)[O-])NS[C@@H](SC=O)[C@H]1C#N**

bond: length (Å)
C1-C2: 1.512
C2-C3: 1.513
C2-O4: 1.446
O4-B5: 1.349
B5-O6: 1.356
B5-C7: 1.601
C7-S8: 1.795
C7-O9: 1.458
O9-C10: 1.358
C10-N11: 1.570
N11=O12: 1.218
N11-O13: 1.217
C10-N14: 1.432
N14-S15: 1.710
S15-C16: 1.841
C16-S17: 1.804
S17-C18: 1.762
C18=O19: 1.205
C16-C20: 1.547
C20-C21: 1.463
C21#N22: 1.156
C20-C10: 1.549

angle: value (degrees)
C1-C2-C3: 112.6
C1-C2-O4: 106.4
C3-C2-O4: 109.0
C2-O4-B5: 122.1
O4-B5-O6: 121.7
O4-B5-C7: 115.3
O6-B5-C7: 123.0
B5-C7-S8: 111.9
B5-C7-O9: 109.3
S8-C7-O9: 109.5
C7-O9-C10: 117.8
O9-C10-N11: 108.3
O9-C10-N14: 115.0
O9-C10-C20: 110.4

**C#CCC1=C[C@H]1c1ccccc1**

bond: length (Å)
C1#C2: 1.204
C2-C3: 1.461
C3-C4: 1.480
C4=C5: 1.292
C5-C6: 1.511
C6-C7: 1.491
C7:C8: 1.396
C8:C9: 1.389
C9:C10: 1.391
C10:C11: 1.390
C11:C12: 1.391
C6-C4: 1.504
C12:C7: 1.395

angle: value (degrees)
C1-C2-C3: 179.0
C2-C3-C4: 112.6
C3-C4-C5: 151.7
C3-C4-C6: 143.1
C5-C4-C6: 64.9
C4-C5-C6: 64.4
C5-C6-C7: 121.1
C5-C6-C4: 50.7
C7-C6-C4: 120.6
C6-C7-C8: 121.5
C6-C7-C12: 119.9
C8-C7-C12: 118.6
C7-C8-C9: 120.7
C8-C9-C10: 120.3